Enthalpies of isomers, calculated (isolated molecules, 298.15 K):

**C11H13NO3 (±0.011 eV)**

isomer: relative enthalpy (eV)
CN(/C=C\Oc1ccccc1)CC(=O)O: 0.000
CN(/C=C/Oc1ccccc1)CC(=O)O: 0.071

**C5H6N2O (±0.016 eV)**

N#CCC1=NCCO1: 0.000
COc1cccnn1: 0.646
c1onc2c1CCN2: 1.246

**C7H11N3O2 (±0.02 eV)**

CC(=O)NCOC(=N)CCC#N: 0.000
COc1nc(C)cc(OCN)n1: 0.043
C#CCNC(=O)NCNC(C)=O: 0.807
CC(=O)Oc1cc(N(C)C)n[nH]1: 0.926
CC(C)(C)Oc1cnn(C=O)n1: 1.270
CO[C@@H]1CCC[C@H]1C(=O)N=[N+]=[N-]: 2.023
CCOc1cnnnc1OCC: 2.578
O[C@@H]1C[C@@H]1CCCc1nnon1: 3.658

**C15H29NO2Si (±0.04 eV)**

C[C@@H](CCc1ncco1)[C@H](C(C)(C)CO)[Si](C)(C)C: 0.000
COC[Si](C)(C)[C@@H]1NCC[C@@H]2CC[C@@H](C(C)=O)C[C@H]21: 0.062
C=C[C@@H]1C[C@@H](C(C)=O)[C@H]([Si](C)(C)C)CCCN1CO: 0.638
C[Si](C)(C)[C@@H]1CCOC[C@H](/N=C/[C@@H]2CCCCO2)C1: 0.676